Enthalpies of homolysis (calculated, gas phase, 298.15 K, from a machine-learned potential, ±0.5 kcal/mol):

**CCNC(=O)CP(C)(C)=O**

{"bond": "C-C", "radicals_formed": "[CH3] (methyl radical) + [CH2]NC(=O)CP(C)(C)=O", "enthalpy_of_homolysis_kcal_per_mol": 83.3}
{"bond": "C-N", "radicals_formed": "[CH2]C (ethyl radical) + CP(C)(=O)CC([NH])=O", "enthalpy_of_homolysis_kcal_per_mol": 98.2}
{"bond": "C-N", "radicals_formed": "CC[NH] + CP(C)(=O)C[C]=O", "enthalpy_of_homolysis_kcal_per_mol": 101.5}
{"bond": "C-C", "radicals_formed": "CCN[C]=O + [CH2]P(C)(C)=O", "enthalpy_of_homolysis_kcal_per_mol": 92.3}
{"bond": "C-P", "radicals_formed": "[CH2]C(=O)NCC + C[P](C)=O", "enthalpy_of_homolysis_kcal_per_mol": 86.2}
{"bond": "C-P", "radicals_formed": "CCNC(=O)C[P](C)=O + [CH3] (methyl radical)", "enthalpy_of_homolysis_kcal_per_mol": 87.4}
{"bond": "C-H", "radicals_formed": "[CH2]CNC(=O)CP(C)(C)=O + [H] (hydrogen atom)", "enthalpy_of_homolysis_kcal_per_mol": 102.8}
{"bond": "C-H", "radicals_formed": "C[CH]NC(=O)CP(C)(C)=O + [H] (hydrogen atom)", "enthalpy_of_homolysis_kcal_per_mol": 92.6}
{"bond": "N-H", "radicals_formed": "CC[N]C(=O)CP(C)(C)=O + [H] (hydrogen atom)", "enthalpy_of_homolysis_kcal_per_mol": 109.6}
{"bond": "C-H", "radicals_formed": "CCNC(=O)[CH]P(C)(C)=O + [H] (hydrogen atom)", "enthalpy_of_homolysis_kcal_per_mol": 97.2}
{"bond": "C-H", "radicals_formed": "[CH2]P(C)(=O)CC(=O)NCC + [H] (hydrogen atom)", "enthalpy_of_homolysis_kcal_per_mol": 103.3}

**CCNC(=O)CSC**

{"bond": "C-C", "radicals_formed": "[CH3] (methyl radical) + [CH2]NC(=O)CSC", "enthalpy_of_homolysis_kcal_per_mol": 83.5}
{"bond": "C-N", "radicals_formed": "[CH2]C (ethyl radical) + CSCC([NH])=O", "enthalpy_of_homolysis_kcal_per_mol": 97.4}
{"bond": "C-N", "radicals_formed": "CC[NH] + CSC[C]=O", "enthalpy_of_homolysis_kcal_per_mol": 98.5}
{"bond": "C-C", "radicals_formed": "CCN[C]=O + [CH2]SC", "enthalpy_of_homolysis_kcal_per_mol": 81.5}
{"bond": "C-S", "radicals_formed": "[CH2]C(=O)NCC + C[S]", "enthalpy_of_homolysis_kcal_per_mol": 71.2}
{"bond": "C-S", "radicals_formed": "CCNC(=O)C[S] + [CH3] (methyl radical)", "enthalpy_of_homolysis_kcal_per_mol": 74.5}
{"bond": "C-H", "radicals_formed": "[CH2]CNC(=O)CSC + [H] (hydrogen atom)", "enthalpy_of_homolysis_kcal_per_mol": 102.4}
{"bond": "C-H", "radicals_formed": "C[CH]NC(=O)CSC + [H] (hydrogen atom)", "enthalpy_of_homolysis_kcal_per_mol": 92.8}
{"bond": "N-H", "radicals_formed": "CC[N]C(=O)CSC + [H] (hydrogen atom)", "enthalpy_of_homolysis_kcal_per_mol": 108.9}
{"bond": "C-H", "radicals_formed": "CCNC(=O)[CH]SC + [H] (hydrogen atom)", "enthalpy_of_homolysis_kcal_per_mol": 89.6}
{"bond": "C-H", "radicals_formed": "[CH2]SCC(=O)NCC + [H] (hydrogen atom)", "enthalpy_of_homolysis_kcal_per_mol": 94.8}

**CCNC(=O)C[N+](=O)[O-]**

{"bond": "C-C", "radicals_formed": "[CH3] (methyl radical) + [CH2]NC(=O)C[N+](=O)[O-]", "enthalpy_of_homolysis_kcal_per_mol": 84.3}
{"bond": "C-N", "radicals_formed": "[CH2]C (ethyl radical) + [NH]C(=O)C[N+](=O)[O-]", "enthalpy_of_homolysis_kcal_per_mol": 99.3}
{"bond": "C-N", "radicals_formed": "CC[NH] + O=[C]C[N+](=O)[O-]", "enthalpy_of_homolysis_kcal_per_mol": 100.5}
{"bond": "C-C", "radicals_formed": "CCN[C]=O + [CH2][N+](=O)[O-]", "enthalpy_of_homolysis_kcal_per_mol": 85.9}
{"bond": "C-H", "radicals_formed": "[CH2]CNC(=O)C[N+](=O)[O-] + [H] (hydrogen atom)", "enthalpy_of_homolysis_kcal_per_mol": 102.7}
{"bond": "C-H", "radicals_formed": "C[CH]NC(=O)C[N+](=O)[O-] + [H] (hydrogen atom)", "enthalpy_of_homolysis_kcal_per_mol": 93.3}
{"bond": "N-H", "radicals_formed": "CC[N]C(=O)C[N+](=O)[O-] + [H] (hydrogen atom)", "enthalpy_of_homolysis_kcal_per_mol": 109.8}
{"bond": "C-H", "radicals_formed": "CCNC(=O)[CH][N+](=O)[O-] + [H] (hydrogen atom)", "enthalpy_of_homolysis_kcal_per_mol": 95.9}
{"bond": "C-N", "radicals_formed": "[CH2]C(=O)NCC + O=[N+][O-]", "enthalpy_of_homolysis_kcal_per_mol": 55.7}

**CN(C)CC(=O)NCC(C)(C)C**

{"bond": "C-N", "radicals_formed": "[CH3] (methyl radical) + C[N]CC(=O)NCC(C)(C)C", "enthalpy_of_homolysis_kcal_per_mol": 78.2}
{"bond": "C-N", "radicals_formed": "C[N]C + [CH2]C(=O)NCC(C)(C)C", "enthalpy_of_homolysis_kcal_per_mol": 78.6}
{"bond": "C-C", "radicals_formed": "[CH2]N(C)C + CC(C)(C)CN[C]=O", "enthalpy_of_homolysis_kcal_per_mol": 81.8}
{"bond": "C-N", "radicals_formed": "CN(C)C[C]=O + CC(C)(C)C[NH]", "enthalpy_of_homolysis_kcal_per_mol": 98.4}
{"bond": "C-N", "radicals_formed": "CN(C)CC([NH])=O + [CH2]C(C)(C)C", "enthalpy_of_homolysis_kcal_per_mol": 101.5}
{"bond": "C-C", "radicals_formed": "[CH2]NC(=O)CN(C)C + C[C](C)C (tert-butyl radical)", "enthalpy_of_homolysis_kcal_per_mol": 81.3}
{"bond": "C-C", "radicals_formed": "C[C](C)CNC(=O)CN(C)C + [CH3] (methyl radical)", "enthalpy_of_homolysis_kcal_per_mol": 88.7}
{"bond": "C-H", "radicals_formed": "[CH2]N(C)CC(=O)NCC(C)(C)C + [H] (hydrogen atom)", "enthalpy_of_homolysis_kcal_per_mol": 93.6}
{"bond": "C-H", "radicals_formed": "CN(C)[CH]C(=O)NCC(C)(C)C + [H] (hydrogen atom)", "enthalpy_of_homolysis_kcal_per_mol": 87.0}
{"bond": "N-H", "radicals_formed": "CN(C)CC(=O)[N]CC(C)(C)C + [H] (hydrogen atom)", "enthalpy_of_homolysis_kcal_per_mol": 111.0}
{"bond": "C-H", "radicals_formed": "CN(C)CC(=O)N[CH]C(C)(C)C + [H] (hydrogen atom)", "enthalpy_of_homolysis_kcal_per_mol": 94.2}
{"bond": "C-H", "radicals_formed": "[CH2]C(C)(C)CNC(=O)CN(C)C + [H] (hydrogen atom)", "enthalpy_of_homolysis_kcal_per_mol": 102.4}